Tautomeric equilibria (calculated, gas phase, 298.15 K, ±0.5 kcal/mol):

tautomer A: tautomer B; ΔH (A to B) (kcal/mol); ΔG (A to B) (kcal/mol); B at equilibrium (%)
CC(=O)C(N)C(=O)OCC1CC1: C=C(O)C(=N)C(O)OCC1CC1; 29.1; 30.2; <1
CC(=O)C(N)C(=O)OCC1CC1: CC(O)C(=N)C(=O)OCC1CC1; 6.7; 7.3; <1
CC(=O)C(N)C(=O)OCC1CC1: C=C(O)C(N)C(=O)OCC1CC1; 9.5; 10.4; <1
CC(=O)C(N)C(=O)OCC1CC1: C=C(O)C(N)=C(O)OCC1CC1; 30.7; 31.6; <1
CC(=O)C(N)C(=O)OCC=O: C=C(O)C(N)=C(O)OC=CO; 40.7; 40.7; <1
CC(=O)C(N)C(=O)OCC=O: CC(O)C(=N)C(=O)OC=CO; 16.0; 16.7; <1
CC(=O)C(N)C(=O)OCC=O: C=C(O)C(=N)C(O)OC=CO; 33.6; 33.9; <1
CC(=O)C(N)C(=O)OCCN: C=C(O)C(N)=C(O)OCCN; 29.1; 30.1; <1
CC(=O)C(N)C(=O)OCCN: C=C(O)C(=N)C(O)OCCN; 24.4; 26.0; <1
CC(=O)C(N)C(=O)OCCN: CC(=O)C(=N)C(O)OCCN; 19.1; 19.9; <1
CC(=O)C(N)C(=O)OCCN: C=C(O)C(N)C(=O)OCCN; 10.2; 10.9; <1
CC(=O)C(N)C(=O)OCF: CC(=O)C(=N)C(O)OCF; 15.5; 16.2; <1
CC(=O)C(N)C(=O)OCF: C=C(O)C(N)C(=O)OCF; 9.8; 10.8; <1
CC(=O)C(N)C(=O)OCF: C=C(O)C(=N)C(O)OCF; 23.6; 25.0; <1
CC(=O)C(N)C(=O)OCF: C=C(O)C(N)=C(O)OCF; 28.0; 29.2; <1